## Isomers, computed (gas phase, 298.15 K)

### C11H26N3O2PSi (±1.2 kJ/mol)

isomer	ΔH relative to the lowest isomer listed (kJ/mol)
C[P@@](CN)N1CCC[C@H]1NCC(=O)O[Si](C)(C)C	7
C[P@@](CN)N1CCC[C@@H]1NCC(=O)O[Si](C)(C)C	0

### C3H10OSi2 (±1.2 kJ/mol)

isomer	ΔH relative to the lowest isomer listed (kJ/mol)
[SiH3]/C=C/OC[SiH3]	114
O=C(C[SiH3])C[SiH3]	0

### C8H10F3N3O5 (±1.2 kJ/mol)

isomer	ΔH relative to the lowest isomer listed (kJ/mol)
CC(=O)N[C@@]1(OC(F)(F)F)C[C@H](C(N)=O)[C@@H]1[N+](=O)[O-]	21
CC(=O)N[C@@]1(OC(F)(F)F)C[C@@H](C(N)=O)[C@H]1[N+](=O)[O-]	8
CC(=O)N[C@@]1(OC(F)(F)F)C[C@@H](C(N)=O)[C@@H]1[N+](=O)[O-]	5
CC(=O)N[C@@]1(OC(F)(F)F)C[C@H](C(N)=O)[C@H]1[N+](=O)[O-]	0

### C11H16N4O4S (±1.3 kJ/mol)

isomer	ΔH relative to the lowest isomer listed (kJ/mol)
O=S(=O)(N[C@@H]1C[C@@]23CCO[C@H]2NC[C@H]3O1)c1cnc[nH]1	85
O=S(=O)(N[C@@H]1C[C@@]23CCO[C@@H]2NC[C@@H]3O1)c1cnc[nH]1	70
O=S(=O)(N[C@@H]1C[C@]23CCO[C@@H]2NC[C@@H]3O1)c1cnc[nH]1	65
O=S(=O)(N[C@@H]1C[C@@]23CCO[C@@H]2NC[C@H]3O1)c1cnc[nH]1	0

### C10H12OS (±0.9 kJ/mol)

isomer	ΔH relative to the lowest isomer listed (kJ/mol)
O[C@@H](S)/C=C\Cc1ccccc1	8
O[C@@H](S)/C=C/Cc1ccccc1	0

### C6H11ClOS (±0.8 kJ/mol)

isomer	ΔH relative to the lowest isomer listed (kJ/mol)
CS[C@@H](Cl)CC[C@H]1CO1	1
CS[C@@H](Cl)CC[C@@H]1CO1	0

### C7H12O2 (±0.8 kJ/mol)

isomer	ΔH relative to the lowest isomer listed (kJ/mol)
C=COC/C=C\CCO	2
C=COC/C=C/CCO	0

### C13H22N4O2 (±3 kJ/mol)

isomer	ΔH relative to the lowest isomer listed (kJ/mol)
COC(=O)n1cc(NCNC2CCCCCC2)cn1	57
CNc1nnc(CC[C@@H]2CC[C@@H]3OCOC[C@@H]3C2)[nH]1	24
CNC(=O)CC(C)(C)c1[nH]ncc1N(C)CC(C)=O	0